**Computed acidities (gas phase, 298.15 K, ±1.9 kJ/mol)**

NC(=O)C1CCOC1:

ion formed         atom  deprotonation enthalpy (kJ/mol)
[NH-]C(=O)C1CCOC1  N     1492.3
NC(=O)[C-]1CCOC1   C     1555.0

Nc1cc(Br)ccn1:

ion formed         atom  deprotonation enthalpy (kJ/mol)
[NH-]c1cc(Br)ccn1  N     1484.1

N#CC1NCCCS1:

ion formed      atom  deprotonation enthalpy (kJ/mol)
N#C[C-]1NCCCS1  C     1508.7

OCC1CCN(Cl)C1:

ion formed        atom  deprotonation enthalpy (kJ/mol)
[O-]CC1CCN(Cl)C1  O     1535.8

Nc1n[nH]c(O)n1:

ion formed          atom  deprotonation enthalpy (kJ/mol)
Nc1n[n-]c(O)n1      N     1446.5
[NH-]c1n[nH]c(O)n1  N     1546.6

OB(O)C1CCCOC1:

ion formed        atom  deprotonation enthalpy (kJ/mol)
[O-]B(O)C1CCCOC1  O     1477.8